Reaction energies, computed (gas phase, 298.15 K, machine-learned potential, ±0.03 eV)

reaction: type, ΔH (eV), ΔG (eV), log10 K
- CC(=O)c1ccc([N+](=O)[O-])o1 + methane (C) ⇌ acetaldehyde (CC=O) + Cc1ccc([N+](=O)[O-])o1: exchange of groups with methane, 0.301, 0.207, -3.5
- CC(=O)c1ccc([N+](=O)[O-])o1 + methylamine (CN) ⇌ CN=C(C)c1ccc([N+](=O)[O-])o1 + water (O): imine formation with methylamine, -0.099, -0.057, 1.0
- CC(=O)c1ccc([N+](=O)[O-])o1 + hydrogen ([H][H]) ⇌ CC(O)c1ccc([N+](=O)[O-])o1: hydrogenation of the C=O bond, -0.582, -0.189, 3.2
- CC(=O)c1ccc([N+](=O)[O-])o1 + 3 hydrogen ([H][H]) ⇌ CC(=O)c1ccc(N)o1 + 2 water (O): reduction of the nitro group with hydrogen, -5.080, -4.945, 83.6
- CC(=O)c1ccc([N+](=O)[O-])o1 + hydrogen cyanide (C#N) ⇌ CC(O)(C#N)c1ccc([N+](=O)[O-])o1: addition of hydrogen cyanide to the carbonyl group, -0.249, 0.255, -4.3
- CC(=O)c1ccc([N+](=O)[O-])o1 + nitric acid (O[N+](=O)[O-]) ⇌ CC(=O)c1oc([N+](=O)[O-])cc1[N+](=O)[O-] + water (O): nitration of the aromatic ring with nitric acid, -0.730, -0.677, 11.4
- CC(=O)c1ccc([N+](=O)[O-])o1 + hydroxylamine (NO) ⇌ CC(=NO)c1ccc([N+](=O)[O-])o1 + water (O): oxime formation, -0.509, -0.414, 7.0
- CC(=O)c1ccc([N+](=O)[O-])o1 + chlorine (ClCl) ⇌ O=C(CCl)c1ccc([N+](=O)[O-])o1 + hydrogen chloride (Cl): chlorination of a saturated carbon, -0.986, -0.947, 16.0
- CC(=O)CC=NCC(C)(C)C + water (O) ⇌ CC(C)(C)CN=CCC(C)(O)O: hydration of the carbonyl group, -0.402, 0.149, -2.5
- CC(=O)CC=NCC(C)(C)C + chlorine (ClCl) ⇌ CC(C)(C)CN=CCC(=O)CCl + hydrogen chloride (Cl): chlorination of a saturated carbon, -1.126, -1.079, 18.2
- CC(=O)CC=NCC(C)(C)C + hydroxylamine (NO) ⇌ CC(CC=NCC(C)(C)C)=NO + water (O): oxime formation, -0.499, -0.420, 7.1
- CC(=O)CC=NCC(C)(C)C + methane (C) ⇌ ethane (CC) + CC(C)(C)CN=CCC=O: exchange of groups with methane, 0.441, 0.407, -6.9
- CC(=O)CC=NCC(C)(C)C + methane (C) ⇌ isobutane (CC(C)C) + CCN=CCC(C)=O: exchange of groups with methane, 0.248, 0.149, -2.5
- CC(=O)CC=NCC(C)(C)C + chlorine (ClCl) ⇌ CC(=O)CC=NC(Cl)C(C)(C)C + hydrogen chloride (Cl): chlorination of a saturated carbon, -1.393, -1.360, 23.0
- CC(=O)CC=NCC(C)(C)C + hydrogen ([H][H]) ⇌ CC(O)CC=NCC(C)(C)C: hydrogenation of the C=O bond, -0.769, -0.350, 5.9
- CC(=O)CC=NCC(C)(C)C + hydrogen cyanide (C#N) ⇌ CC(C)(C)CN=CCC(C)(O)C#N: addition of hydrogen cyanide to the carbonyl group, -0.695, -0.147, 2.5
- C=Cc1c[nH]c2cc(S(C)(=O)=O)ccc12 + hydrogen chloride (Cl) ⇌ CC(Cl)c1c[nH]c2cc(S(C)(=O)=O)ccc12: addition of hydrogen chloride to the C=C bond, -0.619, -0.145, 2.5
- C=Cc1c[nH]c2cc(S(C)(=O)=O)ccc12 + chlorine (ClCl) ⇌ C=Cc1c[nH]c2cc(S(=O)(=O)CCl)ccc12 + hydrogen chloride (Cl): chlorination of a saturated carbon, -1.021, -0.985, 16.6
- C=Cc1c[nH]c2cc(S(C)(=O)=O)ccc12 + water (O) ⇌ CS(=O)(=O)c1ccc2c(CCO)c[nH]c2c1: addition of water to the C=C bond, -0.331, 0.161, -2.7
- C=Cc1c[nH]c2cc(S(C)(=O)=O)ccc12 + chlorine (ClCl) ⇌ C=Cc1c(Cl)[nH]c2cc(S(C)(=O)=O)ccc12 + hydrogen chloride (Cl): chlorination of the aromatic ring, -1.199, -1.182, 20.0
- C=Cc1c[nH]c2cc(S(C)(=O)=O)ccc12 + hydrogen bromide (Br) ⇌ CS(=O)(=O)c1ccc2c(CCBr)c[nH]c2c1: addition of hydrogen bromide to the C=C bond, -0.654, -0.169, 2.9
- C=Cc1c[nH]c2cc(S(C)(=O)=O)ccc12 + chlorine (ClCl) ⇌ C=Cc1c[nH]c2cc(S(C)(=O)=O)cc(Cl)c12 + hydrogen chloride (Cl): chlorination of the aromatic ring, -1.191, -1.159, 19.6
- C=Cc1c[nH]c2cc(S(C)(=O)=O)ccc12 + nitric acid (O[N+](=O)[O-]) ⇌ C=Cc1c([N+](=O)[O-])[nH]c2cc(S(C)(=O)=O)ccc12 + water (O): nitration of the aromatic ring with nitric acid, -1.198, -1.117, 18.9
- C=Cc1c[nH]c2cc(S(C)(=O)=O)ccc12 + water (O) ⇌ CC(O)c1c[nH]c2cc(S(C)(=O)=O)ccc12: addition of water to the C=C bond, -0.424, 0.067, -1.1
- CC(=O)NC1CC(=O)N(O)C1 + chlorine (ClCl) ⇌ O=C(CCl)NC1CC(=O)N(O)C1 + hydrogen chloride (Cl): chlorination of a saturated carbon, -1.154, -1.094, 18.5
- CC(=O)NC1CC(=O)N(O)C1 + water (O) ⇌ acetic acid (CC(=O)O) + NC1CC(=O)N(O)C1: hydrolysis of the C(=O)-N bond, 0.220, 0.176, -3.0
- CC(=O)NC1CC(=O)N(O)C1 + chlorine (ClCl) ⇌ CC(=O)NC1CN(O)C(=O)C1Cl + hydrogen chloride (Cl): chlorination of a saturated carbon, -1.111, -1.071, 18.1
- CC(=O)NC1CC(=O)N(O)C1 + methane (C) ⇌ ethane (CC) + O=CNC1CC(=O)N(O)C1: exchange of groups with methane, 0.404, 0.404, -6.8
- O=[N+]([O-])COc1cccc(Br)c1 + hydrogen chloride (Cl) ⇌ O=[N+]([O-])COc1cccc(Cl)c1 + hydrogen bromide (Br): exchange of bromine for chlorine, 0.045, 0.042, -0.7
- O=[N+]([O-])COc1cccc(Br)c1 + nitric acid (O[N+](=O)[O-]) ⇌ O=[N+]([O-])COc1cc(Br)ccc1[N+](=O)[O-] + water (O): nitration of the aromatic ring with nitric acid, -1.029, -0.968, 16.4
- O=[N+]([O-])COc1cccc(Br)c1 + 3 hydrogen ([H][H]) ⇌ NCOc1cccc(Br)c1 + 2 water (O): reduction of the nitro group with hydrogen, -4.822, -4.701, 79.5
- O=[N+]([O-])COc1cccc(Br)c1 + chlorine (ClCl) ⇌ O=[N+]([O-])COc1cccc(Br)c1Cl + hydrogen chloride (Cl): chlorination of the aromatic ring, -1.097, -1.070, 18.1
- O=[N+]([O-])COc1cccc(Br)c1 + nitric acid (O[N+](=O)[O-]) ⇌ O=[N+]([O-])COc1ccc([N+](=O)[O-])c(Br)c1 + water (O): nitration of the aromatic ring with nitric acid, -0.981, -0.920, 15.6
- O=[N+]([O-])COc1cccc(Br)c1 + chlorine (ClCl) ⇌ O=[N+]([O-])C(Cl)Oc1cccc(Br)c1 + hydrogen chloride (Cl): chlorination of a saturated carbon, -1.035, -1.015, 17.2
- O=[N+]([O-])COc1cccc(Br)c1 + chlorine (ClCl) ⇌ O=[N+]([O-])COc1cc(Cl)cc(Br)c1 + hydrogen chloride (Cl): chlorination of the aromatic ring, -1.215, -1.194, 20.2
- CSc1cc(C#N)nc(F)n1 + chlorine (ClCl) ⇌ N#Cc1cc(SCCl)nc(F)n1 + hydrogen chloride (Cl): chlorination of a saturated carbon, -1.045, -1.005, 17.0
- CSc1cc(C#N)nc(F)n1 + nitric acid (O[N+](=O)[O-]) ⇌ CSc1nc(F)nc(C#N)c1[N+](=O)[O-] + water (O): nitration of the aromatic ring with nitric acid, -0.762, -0.678, 11.5
- CSc1cc(C#N)nc(F)n1 + methane (C) ⇌ hydrogen cyanide (C#N) + CSc1cc(C)nc(F)n1: exchange of groups with methane, 0.010, -0.024, 0.4
- CSc1cc(C#N)nc(F)n1 + hydrogen peroxide (OO) ⇌ CS(=O)c1cc(C#N)nc(F)n1 + water (O): oxidation of the sulfur atom with hydrogen peroxide, -1.917, -1.854, 31.3
- CSc1cc(C#N)nc(F)n1 + chlorine (ClCl) ⇌ CSc1nc(F)nc(C#N)c1Cl + hydrogen chloride (Cl): chlorination of the aromatic ring, -1.102, -1.069, 18.1
- CSc1cc(C#N)nc(F)n1 + water (O) ⇌ CSc1cc(C(N)=O)nc(F)n1: addition of water to the C≡N bond, -1.138, -0.641, 10.8
- O=C(CC1CC1)NC[N+](=O)[O-] + water (O) ⇌ NC[N+](=O)[O-] + carboxymethylcyclopropane (O=C(O)CC1CC1): hydrolysis of the C(=O)-N bond, 0.217, 0.129, -2.2
- O=C(CC1CC1)NC[N+](=O)[O-] + hydrogen ([H][H]) ⇌ CC(C)CC(=O)NC[N+](=O)[O-]: opening of the three-membered ring with hydrogen, -1.635, -1.292, 21.8
- O=C(CC1CC1)NC[N+](=O)[O-] + chlorine (ClCl) ⇌ O=C(CC1CC1)NC(Cl)[N+](=O)[O-] + hydrogen chloride (Cl): chlorination of a saturated carbon, -1.037, -1.015, 17.2
- O=C(CC1CC1)NC[N+](=O)[O-] + 3 hydrogen ([H][H]) ⇌ NCNC(=O)CC1CC1 + 2 water (O): reduction of the nitro group with hydrogen, -4.581, -4.438, 75.0
- O=C(CC1CC1)NC[N+](=O)[O-] + methane (C) ⇌ CC(=O)NC[N+](=O)[O-] + methylcyclopropane (CC1CC1): exchange of groups with methane, 0.156, 0.025, -0.4
- O=C(CC1CC1)NC[N+](=O)[O-] + chlorine (ClCl) ⇌ O=C(NC[N+](=O)[O-])C(Cl)C1CC1 + hydrogen chloride (Cl): chlorination of a saturated carbon, -1.229, -1.201, 20.3
- O=C(CC1CC1)NC[N+](=O)[O-] + methane (C) ⇌ ethylcyclopropane (CCC1CC1) + O=CNC[N+](=O)[O-]: exchange of groups with methane, 0.466, 0.355, -6.0
- O=C(CC1CC1)NC[N+](=O)[O-] + hydrogen ([H][H]) ⇌ CCCCC(=O)NC[N+](=O)[O-]: opening of the three-membered ring with hydrogen, -1.540, -1.222, 20.7
- CCc1ccc2cc(S)oc2c1 + methane (C) ⇌ ethane (CC) + Cc1ccc2cc(S)oc2c1: exchange of groups with methane, 0.115, 0.055, -0.9
- CCc1ccc2cc(S)oc2c1 + nitric acid (O[N+](=O)[O-]) ⇌ CCc1cc([N+](=O)[O-])c2cc(S)oc2c1 + water (O): nitration of the aromatic ring with nitric acid, -1.307, -1.244, 21.0
- CCc1ccc2cc(S)oc2c1 + nitric acid (O[N+](=O)[O-]) ⇌ CCc1ccc2cc(S)oc2c1[N+](=O)[O-] + water (O): nitration of the aromatic ring with nitric acid, -1.041, -0.979, 16.6
- CCc1ccc2cc(S)oc2c1 + chlorine (ClCl) ⇌ CC(Cl)c1ccc2cc(S)oc2c1 + hydrogen chloride (Cl): chlorination of a saturated carbon, -1.305, -1.266, 21.4
- CCc1ccc2cc(S)oc2c1 + chlorine (ClCl) ⇌ CCc1ccc2cc(S)oc2c1Cl + hydrogen chloride (Cl): chlorination of the aromatic ring, -1.218, -1.190, 20.1
- CCc1ccc2cc(S)oc2c1 + chlorine (ClCl) ⇌ CCc1cc(Cl)c2cc(S)oc2c1 + hydrogen chloride (Cl): chlorination of the aromatic ring, -1.287, -1.268, 21.4
- CCc1ccc2cc(S)oc2c1 + chlorine (ClCl) ⇌ Sc1cc2ccc(CCCl)cc2o1 + hydrogen chloride (Cl): chlorination of a saturated carbon, -1.249, -1.228, 20.8